**Proton affinities, computed (isolated molecules, 298.15 K, from a machine-learned potential, ±0.4 kcal/mol)**

**N#CCCCC=O**

ion formed	atom	proton affinity (kcal/mol)
[NH+]#CCCCC=O	N	190.9
N#CCCCC=[OH+]	O	190.0

**N#CCCCCCO**

ion formed	atom	proton affinity (kcal/mol)
N#CCCCCC[OH2+]	O	203.6
[NH+]#CCCCCCO	N	196.4

**N#CCCCCl**

ion formed	atom	proton affinity (kcal/mol)
[NH+]#CCCCCl	N	190.3

**N#CCCCO**

ion formed	atom	proton affinity (kcal/mol)
[NH+]#CCCCO	N	195.8
N#CCCC[OH2+]	O	189.4